Calculated conformers (isolated molecules, atoms numbered as in the SMILES, hydrogens last, machine-learned potential, ±0.4 kJ/mol):

C1C[C@H]2C[C@H]3CCOCC[C@@H]3CC[C@H]2CN1:

conformer: shape | relative energy (kJ/mol)
1: C4 on C3 axial; C13 on C14 equatorial | 0.0
2: C4 on C3 axial; C13 on C14 equatorial | 0.8
3: differs in other angles | 5.8
4: differs in other angles | 13.2
5: differs in other angles | 15.3

C1C[C@H]2C[C@@H]3CCOCC[C@H]3CC[C@H]2CN1:

1: C4 on C3 equatorial; C13 on C14 axial | 0.0
2: C4 on C3 axial; C13 on C14 equatorial | 5.0
3: differs in other angles | 19.5
4: differs in other angles | 19.6
5: differs in other angles | 28.0